# Reaction thermochemistry (computed, isolated molecules, 298.15 K, from a machine-learned potential, ±0.03 eV)

reaction: ΔH (eV); ΔG (eV)
N#CBCCl + O ⇌ NC(=O)BCCl: -0.357; 0.093
N#CBCCl + ClCl ⇌ N#CBC(Cl)Cl + Cl: -1.066; -1.055
N#CBCCl + O ⇌ N#CBCO + Cl: 0.351; 0.355
C=CC(=S)CBr + C=CC=C ⇌ S=C(CBr)C1CC=CCC1: -1.648; -1.015
C=CC(=S)CBr + ClCl ⇌ C=CC(=S)C(Cl)Br + Cl: -1.083; -1.065
C=CC(=S)CBr + O ⇌ CC(O)C(=S)CBr: -0.454; 0.021
C=CC(=S)CBr + Cl ⇌ C=CC(=S)CCl + Br: 0.125; 0.123
CC(C)C=CCCO + BrBr ⇌ CC(C)C(Br)C(Br)CCO: -1.244; -0.719
CC(C)C=CCCO + ClCl ⇌ CC(C)C=CC(Cl)CO + Cl: -1.349; -1.325
CC(C)C=CCCO + Cl ⇌ CC(C)C(Cl)CCCO: -0.620; -0.148
CC(C)C=CCCO + Br ⇌ CC(C)CC(Br)CCO: -0.719; -0.240
CCOc1ccccn1 + ClCl ⇌ CCOc1ccc(Cl)cn1 + Cl: -1.217; -1.195
CCOc1ccccn1 + ClCl ⇌ CCOc1cc(Cl)ccn1 + Cl: -1.272; -1.252
CCOc1ccccn1 + O[N+](=O)[O-] ⇌ CCOc1cccc([N+](=O)[O-])n1 + O: -1.280; -1.223
CCOc1ccccn1 + C ⇌ CC + COc1ccccn1: 0.246; 0.215
c1ncc2snnc2n1 + O[N+](=O)[O-] ⇌ O=[N+]([O-])c1ncnc2nnsc12 + O: -1.119; -1.058
c1ncc2snnc2n1 + ClCl ⇌ Clc1ncnc2nnsc12 + Cl: -1.310; -1.289
c1ncc2snnc2n1 + ClCl ⇌ Clc1ncc2snnc2n1 + Cl: -1.227; -1.205
c1ncc2snnc2n1 + O[N+](=O)[O-] ⇌ O=[N+]([O-])c1ncc2snnc2n1 + O: -0.947; -0.893
CN1CCOC1 + ClCl ⇌ CN1CCOC1Cl + Cl: -1.682; -1.669
CN1CCOC1 + ClCl ⇌ ClCN1CCOC1 + Cl: -1.424; -1.408